Vibrations, computed (isolated molecules, harmonic)

**C=C[C@@H](O/C=C\Cl)c1ccccc1, C11H11ClO**

Vibrational wavenumbers, cm⁻¹: 12, 24, 65, 80, 90, 147, 192, 223, 271, 339, 399, 408, 464, 515, 565, 585, 625, 664, 704, 712, 718, 775, 814, 857, 861, 884, 931, 956, 990, 995, 1007, 1009, 1018, 1021, 1049, 1098, 1125, 1163, 1174, 1196, 1228, 1271, 1290, 1321, 1345, 1352, 1370, 1386, 1451, 1490, 1531, 1636, 1653, 1694, 1704, 3000, 3158, 3168, 3173, 3176, 3182, 3190, 3199, 3209, 3254, 3257
Zero-point energy: 119.2 kcal/mol
Entropy at 298.15 K (vibrations below 60 cm^-1 counted as 60): 470.1 J/(mol K)
Rotational constants (GHz): 1.091, 0.404, 0.347

**CC(=O)[C@@H]([C@H]1CCN[C@H](C)O1)n1nnc(Cl)n1, C9H14ClN5O2**

Vibrational wavenumbers, cm⁻¹: 22, 44, 56, 64, 86, 115, 141, 162, 170, 215, 223, 249, 285, 305, 345, 360, 398, 416, 436, 459, 488, 525, 536, 582, 652, 705, 735, 741, 762, 806, 812, 873, 886, 914, 939, 980, 995, 1031, 1037, 1057, 1060, 1078, 1096, 1109, 1154, 1166, 1204, 1210, 1219, 1237, 1256, 1277, 1302, 1337, 1349, 1369, 1379, 1381, 1396, 1400, 1408, 1409, 1421, 1432, 1462, 1476, 1484, 1485, 1495, 1505, 1513, 1518, 1782, 3028, 3048, 3053, 3060, 3061, 3069, 3099, 3106, 3120, 3121, 3140, 3144, 3170, 3520
Zero-point energy: 155.4 kcal/mol
Entropy at 298.15 K (vibrations below 60 cm^-1 counted as 60): 538.5 J/(mol K)
Rotational constants (GHz): 0.592, 0.295, 0.242

**C=C(/C=C/CCO)C(=O)O, C7H10O3**

Vibrational wavenumbers, cm⁻¹: 20, 37, 65, 131, 156, 200, 279, 319, 348, 382, 409, 424, 502, 578, 601, 630, 685, 783, 827, 845, 886, 928, 962, 971, 1011, 1038, 1092, 1128, 1157, 1208, 1227, 1301, 1311, 1349, 1361, 1383, 1418, 1429, 1451, 1481, 1520, 1637, 1700, 1796, 3013, 3036, 3092, 3109, 3134, 3164, 3200, 3271, 3780, 3811
Zero-point energy: 102.3 kcal/mol
Entropy at 298.15 K (vibrations below 60 cm^-1 counted as 60): 430.0 J/(mol K)
Rotational constants (GHz): 2.634, 0.618, 0.566

**Nc1c(O)cccc1[N+](=O)[O-], C6H6N2O3**

Vibrational wavenumbers, cm⁻¹: 49, 101, 214, 229, 269, 281, 316, 384, 386, 421, 491, 506, 572, 594, 610, 644, 732, 748, 806, 808, 861, 903, 933, 972, 1098, 1108, 1171, 1181, 1284, 1294, 1302, 1385, 1422, 1495, 1520, 1585, 1612, 1636, 1683, 3173, 3218, 3245, 3609, 3750, 3854
Zero-point energy: 77.8 kcal/mol
Entropy at 298.15 K (vibrations below 60 cm^-1 counted as 60): 397.8 J/(mol K)
Rotational constants (GHz): 1.976, 0.977, 0.654

**NC(=O)[C@@H](O)Cc1nc(/C=C\c2cc(O)[nH]c2F)[nH]c1CCO, C14H17FN4O4**

Vibrational wavenumbers, cm⁻¹: 18, 38, 53, 60, 71, 98, 101, 112, 139, 157, 180, 203, 209, 218, 234, 239, 256, 264, 296, 321, 335, 368, 381, 396, 423, 457, 478, 491, 512, 516, 535, 547, 559, 592, 610, 632, 641, 654, 661, 664, 679, 715, 716, 742, 748, 773, 777, 782, 796, 860, 874, 893, 926, 964, 976, 1025, 1033, 1041, 1056, 1094, 1101, 1114, 1141, 1157, 1161, 1190, 1198, 1214, 1235, 1263, 1270, 1279, 1290, 1308, 1314, 1334, 1361, 1368, 1402, 1417, 1417, 1452, 1456, 1471, 1473, 1490, 1499, 1503, 1513, 1524, 1551, 1602, 1622, 1641, 1667, 1682, 1731, 3034, 3050, 3054, 3067, 3079, 3106, 3119, 3164, 3195, 3248, 3543, 3554, 3592, 3603, 3658, 3735, 3861
Zero-point energy: 199.1 kcal/mol
Entropy at 298.15 K (vibrations below 60 cm^-1 counted as 60): 629.6 J/(mol K)
Rotational constants (GHz): 0.436, 0.218, 0.193